Geometry, calculated (gas phase, Å, at the energy minimum):

18
C6H7NO3S
C 0.752 -0.403 -1.752
C 0.210 -0.025 0.412
C -2.457 -0.261 1.121
C 1.809 0.515 -1.698
H 2.414 0.683 -2.575
N -0.035 -0.678 -0.730
O 0.524 -1.043 -2.913
C 2.031 1.172 -0.508
O -0.624 0.507 2.808
H -2.566 -0.913 0.261
H -0.207 -1.650 -2.756
O -0.644 -1.862 2.062
H -3.138 -0.550 1.918
S -0.837 -0.472 1.783
H 2.834 1.890 -0.426
H 1.326 1.399 1.545
C 1.206 0.908 0.592
H -2.597 0.783 0.855

Structure: CS(=O)(=O)c1cccc(O)n1

16
C7H6N2S
C 0.211 -1.228 -1.324
S 1.173 1.271 -1.732
H 1.635 2.460 0.303
C 1.110 2.681 -0.620
H 0.588 -1.434 -2.315
C -0.895 -1.882 0.694
C 0.362 0.054 -0.767
N -1.551 0.060 3.513
N -0.079 0.376 0.442
H 1.604 3.491 -1.150
C -0.694 -0.588 1.146
H -0.558 -3.194 -0.980
C -1.163 -0.210 2.457
H 0.081 2.947 -0.401
C -0.425 -2.199 -0.581
H -1.398 -2.605 1.316

Structure: CSc1cccc(C#N)n1